# Calculated isomers (gas phase, 298.15 K)

## C6H10O3S (±0.2 kcal/mol)

| isomer | relative enthalpy (kcal/mol) |
| --- | --- |
| O=C(/C=C\CCO)OCS | 1.3 |
| O=C(/C=C/CCO)OCS | 0.0 |

## C12H21N5O3S (±0.3 kcal/mol)

| isomer | relative enthalpy (kcal/mol) |
| --- | --- |
| C[C@H](CNN)[C@@H]1COC[C@@H](NS(=O)(=O)c2ncccn2)C1 | 1.2 |
| C[C@H](CNN)[C@@H]1COC[C@H](NS(=O)(=O)c2ncccn2)C1 | 1.1 |
| C[C@H](CNN)[C@H]1COC[C@@H](NS(=O)(=O)c2ncccn2)C1 | 0.8 |
| C[C@H](CNN)[C@H]1COC[C@H](NS(=O)(=O)c2ncccn2)C1 | 0.0 |

## C8H12O4S2 (±0.2 kcal/mol)

| isomer | relative enthalpy (kcal/mol) |
| --- | --- |
| C=C[C@H](S/C=C/C(=O)OC)S(C)(=O)=O | 1.9 |
| C=C[C@H](S/C=C\C(=O)OC)S(C)(=O)=O | 0.0 |

## C6H14O2S (±0.4 kcal/mol)

| isomer | relative enthalpy (kcal/mol) |
| --- | --- |
| C[S@](=O)CCCCCO | 26.6 |
| COC(C)(CSC)OC | 26.2 |
| CC(C)COCOCS | 24.7 |
| CCC[C@H](C)S(C)(=O)=O | 10.0 |
| CC[C@H](O)[C@H](O)CSC | 9.1 |
| CSCC(O)(O)C(C)C | 0.0 |

## C14H14F3N (±0.3 kcal/mol)

| isomer | relative enthalpy (kcal/mol) |
| --- | --- |
| CC#C/C=C\N(C)Cc1ccc(C(F)(F)F)cc1 | 0.5 |
| CC#C/C=C/N(C)Cc1ccc(C(F)(F)F)cc1 | 0.0 |

## C7H12OS2 (±0.2 kcal/mol)

| isomer | relative enthalpy (kcal/mol) |
| --- | --- |
| C=C[C@H](S)OC/C=C/SC | 1.0 |
| C=C[C@H](S)OC/C=C\SC | 0.0 |